**Effects of one substituent (calculated, gas phase, 298.15 K, from a machine-learned potential, ±2 kJ/mol)**

**Bond dissociation enthalpy**

substituent: molecule; product; bond dissociation enthalpy (kJ/mol)
methylthio: CSc1cccc(C(=O)NCc2ccccc2)c1; CSc1cccc(C([NH])=O)c1 + [CH2]c1ccccc1; 344.7
H: O=C(NCc1ccccc1)c1ccccc1; [NH]C(=O)c1ccccc1 + [CH2]c1ccccc1; 344.0
formyl: O=Cc1cccc(C(=O)NCc2ccccc2)c1; [NH]C(=O)c1cccc(C=O)c1 + [CH2]c1ccccc1; 345.3
mercapto: O=C(NCc1ccccc1)c1cccc(S)c1; [NH]C(=O)c1cccc(S)c1 + [CH2]c1ccccc1; 345.0
fluoro: O=C(NCc1ccccc1)c1cccc(F)c1; [NH]C(=O)c1cccc(F)c1 + [CH2]c1ccccc1; 345.2
amino: Nc1cccc(C(=O)NCc2ccccc2)c1; [NH]C(=O)c1cccc(N)c1 + [CH2]c1ccccc1; 344.6
methyl: Cc1cccc(C(=O)NCc2ccccc2)c1; Cc1cccc(C([NH])=O)c1 + [CH2]c1ccccc1; 343.9
hydroxy: O=C(NCc1ccccc1)c1cccc(O)c1; [NH]C(=O)c1cccc(O)c1 + [CH2]c1ccccc1; 345.3
chloro: O=C(NCc1ccccc1)c1cccc(Cl)c1; [NH]C(=O)c1cccc(Cl)c1 + [CH2]c1ccccc1; 345.4
methoxy: COc1cccc(C(=O)NCc2ccccc2)c1; COc1cccc(C([NH])=O)c1 + [CH2]c1ccccc1; 344.6
ethyl: CCc1cccc(C(=O)NCc2ccccc2)c1; CCc1cccc(C([NH])=O)c1 + [CH2]c1ccccc1; 343.9
aminomethyl: NCc1cccc(C(=O)NCc2ccccc2)c1; [NH]C(=O)c1cccc(CN)c1 + [CH2]c1ccccc1; 345.0

**Proton affinity**

substituent: molecule; product; proton affinity (kJ/mol)
chloro: CC(C)(C)c1ccc(Cl)cn1; CC(C)(C)c1ccc(Cl)c[nH+]1; 937.6
methylsulfonyl: CC(C)(C)c1ccc(S(C)(=O)=O)cn1; CC(C)(C)c1ccc(S(C)(=O)=O)c[nH+]1; 926.5
vinyl: C=Cc1ccc(C(C)(C)C)nc1; C=Cc1ccc(C(C)(C)C)[nH+]c1; 966.3
trifluoromethyl: CC(C)(C)c1ccc(C(F)(F)F)cn1; CC(C)(C)c1ccc(C(F)(F)F)c[nH+]1; 925.7
ethynyl: C#Cc1ccc(C(C)(C)C)nc1; C#Cc1ccc(C(C)(C)C)[nH+]c1; 950.6
acetoxy: CC(=O)Oc1ccc(C(C)(C)C)nc1; CC(=O)Oc1ccc(C(C)(C)C)[nH+]c1; 961.6
methylthio: CSc1ccc(C(C)(C)C)nc1; CSc1ccc(C(C)(C)C)[nH+]c1; 968.9
ethyl: CCc1ccc(C(C)(C)C)nc1; CCc1ccc(C(C)(C)C)[nH+]c1; 974.5
amino: CC(C)(C)c1ccc(N)cn1; CC(C)(C)c1ccc(N)c[nH+]1; 979.7
cyano: CC(C)(C)c1ccc(C#N)cn1; CC(C)(C)c1ccc(C#N)c[nH+]1; 908.3
fluoro: CC(C)(C)c1ccc(F)cn1; CC(C)(C)c1ccc(F)c[nH+]1; 935.1
carbamoyl: CC(C)(C)c1ccc(C(N)=O)cn1; CC(C)(C)c1ccc(C(N)=O)c[nH+]1; 948.4

substituent: molecule; product; proton affinity (kJ/mol)
chloro: O=CCC(=O)CCl; O=CCC(=[OH+])CCl; 811.0
carboxy: O=CCC(=O)CC(=O)O; O=CCC(=[OH+])CC(=O)O; 843.2
ethyl: CCCC(=O)CC=O; CCCC(=[OH+])CC=O; 852.8
methoxycarbonyl: COC(=O)CC(=O)CC=O; COC(=O)CC(=[OH+])CC=O; 844.8
ethynyl: C#CCC(=O)CC=O; C#CCC(=[OH+])CC=O; 832.6
vinyl: C=CCC(=O)CC=O; C=CCC(=[OH+])CC=O; 851.1
phenyl: O=CCC(=O)Cc1ccccc1; O=CCC(=[OH+])Cc1ccccc1; 859.6
hydroxymethyl: O=CCC(=O)CCO; O=CCC(=[OH+])CCO; 855.9
mercapto: O=CCC(=O)CS; O=CCC(=[OH+])CS; 842.2
hydroxy: O=CCC(=O)CO; O=CCC(=[OH+])CO; 831.0
isopropyl: CC(C)CC(=O)CC=O; CC(C)CC(=[OH+])CC=O; 857.8
methoxy: COCC(=O)CC=O; COCC(=[OH+])CC=O; 845.0